Geometry, computed (isolated molecules, Å, at the energy minimum)

CCO[C@]12CCC[C@@H]1O[C@@H](S(C)(=O)=O)CC2, C11H20O4S

36
CCO[C@]12CCC[C@@H]1O[C@@H](S(C)(=O)=O)CC2 C11H20O4S
C -2.17 -0.69 0.42
H -2.43 -2.84 0.04
H -1.72 0.55 -3.84
H -0.33 -1.06 1.48
H -2.68 -1.83 -1.37
C 0.84 1.33 1.23
C 0.35 1.39 3.99
H 1.14 0.55 -2.79
C 0.12 0.15 -2.83
C -0.71 -0.38 0.71
H -0.80 1.99 -3.42
H 1.58 1.55 -0.74
O 1.54 -0.64 2.89
C -2.07 -1.96 -0.47
O -0.51 0.97 1.13
H 2.08 -0.79 -1.25
H 1.81 -1.27 0.42
H -0.61 0.92 3.79
C 1.76 0.87 0.10
H -0.43 -2.43 -1.88
C 1.50 -0.57 -0.36
H -2.61 0.14 -0.12
C 0.01 -0.72 -0.59
H -0.28 0.98 -4.77
H -0.08 -2.83 -0.21
O 2.77 1.51 3.01
C -0.72 0.97 -3.78
H 0.74 1.10 4.97
H -2.74 -0.87 1.33
H 0.29 2.47 3.92
H 2.79 1.01 0.41
O -0.48 0.21 -1.55
C -0.57 -2.11 -0.85
S 1.54 0.79 2.83
H 0.19 -0.89 -3.18
H 0.86 2.42 1.31

Rotational constants (GHz): 0.903, 0.327, 0.289

CSc1cc(C)cnn1, C6H8N2S

17
CSc1cc(C)cnn1 C6H8N2S
H -0.35 0.59 -2.88
N -0.03 1.45 0.24
H 1.12 2.38 2.51
S 0.26 0.14 2.54
C 0.07 0.25 0.80
H -1.11 -2.09 -2.74
H 0.11 -1.91 0.58
N -0.18 1.54 -1.09
C 0.03 -0.95 0.07
H 0.63 -2.03 -2.91
H -0.64 2.36 2.70
C -0.22 0.43 -1.81
C -0.12 -0.87 -1.29
C -0.18 -2.07 -2.18
H 0.40 1.89 4.07
H -0.09 -2.99 -1.61
C 0.29 1.88 2.99

Rotational constants (GHz): 3.278, 0.900, 0.713

CS(=O)(=O)[C@H]1OCC[C@H]1C(F)(F)F, C6H9F3O3S

22
CS(=O)(=O)[C@H]1OCC[C@H]1C(F)(F)F C6H9F3O3S
H -1.58 2.60 0.21
C -0.44 -0.04 0.67
F 1.99 -2.85 0.17
H -2.27 -1.22 -1.55
H -0.32 -2.13 0.68
C 0.23 -1.33 0.18
O -1.62 0.02 -0.07
O 1.57 1.55 1.34
O 0.75 1.62 -1.02
H -1.40 0.22 -2.12
H 0.69 -0.78 -1.85
C -0.70 2.71 0.84
H -0.21 3.67 0.67
S 0.50 1.50 0.39
F 2.52 -0.79 -0.12
C 1.68 -1.59 0.52
H -0.16 -2.33 -1.71
F 1.90 -1.48 1.83
C -0.08 -1.32 -1.31
C -1.42 -0.57 -1.37
H -0.67 -0.05 1.73
H -0.95 2.60 1.89

Rotational constants (GHz): 1.095, 0.655, 0.512

CS(=O)(=O)[C@H]1OCC[C@@H]1C(F)(F)F, C6H9F3O3S

22
CS(=O)(=O)[C@H]1OCC[C@@H]1C(F)(F)F C6H9F3O3S
H 0.92 0.25 1.50
F 2.85 -0.90 0.26
H 0.50 2.55 1.11
F 3.23 1.16 0.75
O 0.04 -2.41 1.20
O -1.66 -0.63 1.56
C 0.05 -0.34 -0.41
H -1.65 1.60 0.47
H -2.62 -2.88 0.16
H -2.57 -1.49 -0.96
H 0.57 -0.98 -1.13
H 1.10 2.44 -0.55
S -0.88 -1.45 0.67
O -0.82 0.52 -1.09
C -0.92 1.73 -0.33
H -1.41 -2.84 -1.15
C 2.43 0.35 0.05
F 2.62 0.62 -1.25
C 0.48 1.95 0.20
C -1.99 -2.25 -0.45
H -1.26 2.50 -1.02
C 0.99 0.52 0.45

Rotational constants (GHz): 1.157, 0.552, 0.459

C=C[C@H]([SiH3])S/C=C/C(C)=O, C7H12OSSi

22
C=C[C@H]([SiH3])S/C=C/C(C)=O C7H12OSSi
C 0.77 0.08 0.17
H -2.20 -1.74 -0.36
H -1.45 1.05 -1.43
H -3.42 -0.02 -3.33
H 3.75 0.90 3.54
C -2.93 0.04 0.48
H -1.18 0.01 -4.25
H -2.06 -2.02 -3.28
C -2.22 -0.66 -0.41
H 4.34 1.04 1.86
O 1.38 1.08 2.71
H -3.52 -0.46 1.24
H -0.03 0.49 0.77
Si -2.05 -0.55 -3.19
H 4.01 -0.55 2.53
C 3.68 0.49 2.53
C 2.26 0.59 2.04
S 0.35 -0.53 -1.39
C -1.40 -0.04 -1.49
H -2.95 1.12 0.46
H 2.85 -0.36 0.12
C 2.01 0.05 0.68

Rotational constants (GHz): 2.057, 0.407, 0.350